# Computed reaction enthalpies from bond strengths (gas phase, 298.15 K, bond dissociation enthalpies in kJ/mol, ±2 kJ/mol)

CCN1CC(F)CC1=O + methane (C) → CCCN1CC(F)CC1=O + hydrogen ([H][H]): ΔH 50.3 kJ/mol
  broken: C-H in CCN1CC(F)CC1=O 426.3, C-H in methane (C) 438.0
  formed: C-C in CCCN1CC(F)CC1=O 378.6, H-H in hydrogen ([H][H]) 435.4